Electron affinities of radicals, calculated (isolated molecules, 298.15 K, from a machine-learned potential, ±0.5 kcal/mol)

radical: anion | electron affinity (kcal/mol)
- CC(O[O])C1CO1: CC(O[O-])C1CO1 | 34.7
- CC(O[O])N(C)C: CC(O[O-])N(C)C | 31.3
- CC(O[O])OC(F)(F)F: CC(O[O-])OC(F)(F)F | 46.5
- CC(O[O])P(C)C: CC(O[O-])P(C)C | 35.2
- CC(O[O])S(C)(=O)=O: CC(O[O-])S(C)(=O)=O | 53.8
- [CH2]S(=O)(=O)C(C)OO: [CH2-]S(=O)(=O)C(C)OO | 62.9
- CC(O[O])S(C)=O: CC(O[O-])S(C)=O | 50.3
- [CH2]S(=O)C(C)OO: [CH2-]S(=O)C(C)OO | 54.5
- CC(O[O])c1cccs1: CC(O[O-])c1cccs1 | 34.5
- COC(=O)[CH]COO: COC(=O)[CH-]COO | 52.5
- COC(=O)CCO[O]: COC(=O)CCO[O-] | 38.4
- COCCCO[O]: COCCCO[O-] | 30.5
- CSC(C)O[O]: CSC(C)O[O-] | 36.7
- [O]C(=O)CCCOO: O=C([O-])CCCOO | 90.7
- O=C(O)[CH]CCOO: O=C(O)[CH-]CCOO | 45.4
- [O]OCCCC(=O)O: O=C(O)CCCO[O-] | 34.9